**Conformers, calculated (gas phase, atoms numbered as in the SMILES, hydrogens last, ±0.1 kcal/mol)**

**Sc1ccnc(C2CC2)n1**

conformer  shape                                relative energy (kcal/mol)
1          H11-S1-C2-C3 -180°; N5-C6-C7-C8 35°  0.00
2          H11-S1-C2-C3 180°; N5-C6-C7-C8 146°  0.07

**CCc1ccc(C=O)cn1**

conformer  shape                                relative energy (kcal/mol)
1          C1-C2-C3-C4 106°; C5-C6-C7-O8 -1°    0.00
2          C1-C2-C3-C4 -109°; C5-C6-C7-O8 180°  0.69

**COc1ccc(CC(=O)CBr)cc1**

conformer  shape                                                                       relative energy (kcal/mol)
1          C1-O2-C3-C4 -179°; C5-C6-C7-C8 73°; C6-C7-C8-O9 -119°; C7-C8-C10-Br11 60°   0.00
2          C1-O2-C3-C4 -180°; C5-C6-C7-C8 69°; C6-C7-C8-O9 -118°; C7-C8-C10-Br11 61°   0.01
3          C1-O2-C3-C4 -180°; C5-C6-C7-C8 105°; C6-C7-C8-O9 119°; C7-C8-C10-Br11 -61°  0.07

**ClCC/C=C/Oc1ccccc1**

conformer  shape                                                                      relative energy (kcal/mol)
1          Cl1-C2-C3-C4 -67°; C2-C3-C4-C5 111°; C4-C5-O6-C7 143°; C5-O6-C7-C8 -27°    0.00
2          Cl1-C2-C3-C4 178°; C2-C3-C4-C5 111°; C4-C5-O6-C7 -151°; C5-O6-C7-C8 -155°  0.20
3          Cl1-C2-C3-C4 179°; C2-C3-C4-C5 118°; C4-C5-O6-C7 153°; C5-O6-C7-C8 155°    0.28
4          Cl1-C2-C3-C4 176°; C2-C3-C4-C5 113°; C4-C5-O6-C7 1°; C5-O6-C7-C8 -91°      0.71
5          Cl1-C2-C3-C4 63°; C2-C3-C4-C5 113°; C4-C5-O6-C7 4°; C5-O6-C7-C8 -104°      0.96